Enthalpies of homolysis, computed (gas phase, 298.15 K, some bonds left out, from a machine-learned potential, ±0.6 kcal/mol)

CC(CO)C1CCC1

bond,radicals formed,enthalpy of homolysis (kcal/mol)
C-C,methyl radical ([CH3]) + OC[CH]C1CCC1,88.6
C-C,C[CH]C1CCC1 + [CH2]O,85.0
C-O,[CH2]C(C)C1CCC1 + hydroxyl radical ([OH]),94.1
C-C,C[CH]CO + [CH]1CCC1,89.5
C-H,[CH2]C(CO)C1CCC1 + hydrogen atom ([H]),101.3
C-H,C[C](CO)C1CCC1 + hydrogen atom ([H]),97.4
C-H,CC([CH]O)C1CCC1 + hydrogen atom ([H]),95.4
O-H,CC(C[O])C1CCC1 + hydrogen atom ([H]),104.5
C-H,CC(CO)[C]1CCC1 + hydrogen atom ([H]),98.2
C-H,CC(CO)C1[CH]CC1 + hydrogen atom ([H]),100.5
C-H,CC(CO)C1C[CH]C1 + hydrogen atom ([H]),100.1

Fc1ccc2cccc(C(F)(F)F)c2c1

bond,radicals formed,enthalpy of homolysis (kcal/mol)
C-F,fluorine atom ([F]) + FC(F)(F)c1cccc2cc[c]cc12,126.5
C-C,Fc1ccc2ccc[c]c2c1 + F[C](F)F,109.7
C-F,F[C](F)c1cccc2ccc(F)cc12 + fluorine atom ([F]),118.2
C-H,Fc1[c]cc2cccc(C(F)(F)F)c2c1 + hydrogen atom ([H]),115.5
C-H,Fc1c[c]c2cccc(C(F)(F)F)c2c1 + hydrogen atom ([H]),113.7
C-H,Fc1ccc2[c]ccc(C(F)(F)F)c2c1 + hydrogen atom ([H]),113.4
C-H,Fc1ccc2c[c]cc(C(F)(F)F)c2c1 + hydrogen atom ([H]),113.7
C-H,Fc1ccc2cc[c]c(C(F)(F)F)c2c1 + hydrogen atom ([H]),114.0
C-H,Fc1[c]c2c(C(F)(F)F)cccc2cc1 + hydrogen atom ([H]),115.9

CC(=O)NC=[N+](C)[O-]

bond,radicals formed,enthalpy of homolysis (kcal/mol)
C-C,methyl radical ([CH3]) + C[N+]([O-])=CN[C]=O,91.2
C-N,acetyl radical (C[C]=O) + C[N+]([O-])=C[NH],68.2
C-N,CC([NH])=O + [CH]=[N+](C)[O-],119.7
C-H,[CH2]C(=O)NC=[N+](C)[O-] + hydrogen atom ([H]),97.6
N-H,CC(=O)[N]C=[N+](C)[O-] + hydrogen atom ([H]),82.6
C-H,[CH2][N+]([O-])=CNC(C)=O + hydrogen atom ([H]),93.2

CS(=O)(=O)C(O)C(=O)OCO

bond,radicals formed,enthalpy of homolysis (kcal/mol)
C-S,methyl radical ([CH3]) + O=C(OCO)C(O)[S](=O)=O,71.4
C-S,C[S](=O)=O + O=C([CH]O)OCO,52.4
C-O,CS(=O)(=O)[CH]C(=O)OCO + hydroxyl radical ([OH]),93.6
C-C,CS(=O)(=O)[CH]O + O=[C]OCO,84.6
C-O,CS(=O)(=O)C(O)[C]=O + [O]CO,101.3
C-O,CS(=O)(=O)C(O)C([O])=O + [CH2]O,97.4
C-O,[CH2]OC(=O)C(O)S(C)(=O)=O + hydroxyl radical ([OH]),101.3
C-H,[CH2]S(=O)(=O)C(O)C(=O)OCO + hydrogen atom ([H]),104.8
C-H,CS(=O)(=O)[C](O)C(=O)OCO + hydrogen atom ([H]),90.6
C-H,CS(=O)(=O)C(O)C(=O)O[CH]O + hydrogen atom ([H]),99.4
O-H,CS(=O)(=O)C(O)C(=O)OC[O] + hydrogen atom ([H]),107.3

C[Si](C)(C)C(=NO)c1cnncn1

bond,radicals formed,enthalpy of homolysis (kcal/mol)
C-Si,methyl radical ([CH3]) + C[Si](C)C(=NO)c1cnncn1,91.3
C-Si,C[Si](C)C + ON=[C]c1cnncn1,97.4
N-O,C[Si](C)(C)C(=[N])c1cnncn1 + hydroxyl radical ([OH]),57.9
C-H,[CH2][Si](C)(C)C(=NO)c1cnncn1 + hydrogen atom ([H]),101.0
O-H,C[Si](C)(C)C(=N[O])c1cnncn1 + hydrogen atom ([H]),78.7
C-H,C[Si](C)(C)C(=NO)c1[c]nncn1 + hydrogen atom ([H]),109.3
C-H,C[Si](C)(C)C(=NO)c1cnn[c]n1 + hydrogen atom ([H]),109.9

O=[N+]([O-])c1ccc(C#CCCCO)cc1

bond,radicals formed,enthalpy of homolysis (kcal/mol)
C-C,O=[N+]([O-])c1cc[c]cc1 + [C]#CCCCO,140.0
C-C,[C]#Cc1ccc([N+](=O)[O-])cc1 + [CH2]CCO,125.7
C-C,[CH2]C#Cc1ccc([N+](=O)[O-])cc1 + [CH2]CO,76.7
C-C,[CH2]CC#Cc1ccc([N+](=O)[O-])cc1 + [CH2]O,88.2
C-O,[CH2]CCC#Cc1ccc([N+](=O)[O-])cc1 + hydroxyl radical ([OH]),94.8
C-H,O=[N+]([O-])c1[c]cc(C#CCCCO)cc1 + hydrogen atom ([H]),115.6
C-H,O=[N+]([O-])c1c[c]c(C#CCCCO)cc1 + hydrogen atom ([H]),114.6
C-H,O=[N+]([O-])c1ccc(C#C[CH]CCO)cc1 + hydrogen atom ([H]),86.0
C-H,O=[N+]([O-])c1ccc(C#CC[CH]CO)cc1 + hydrogen atom ([H]),101.3
C-H,O=[N+]([O-])c1ccc(C#CCC[CH]O)cc1 + hydrogen atom ([H]),94.7
O-H,[O]CCCC#Cc1ccc([N+](=O)[O-])cc1 + hydrogen atom ([H]),105.2

O=C(NCCc1ccccc1)NC[N+](=O)[O-]

bond,radicals formed,enthalpy of homolysis (kcal/mol)
C-N,O=[C]NC[N+](=O)[O-] + [NH]CCc1ccccc1,100.7
C-N,[NH]C(=O)NC[N+](=O)[O-] + [CH2]Cc1ccccc1,96.7
C-C,[CH2]NC(=O)NC[N+](=O)[O-] + benzyl radical ([CH2]c1ccccc1),74.9
C-C,[CH2]CNC(=O)NC[N+](=O)[O-] + phenyl radical ([c]1ccccc1),106.0
C-N,O=[C]NCCc1ccccc1 + [NH]C[N+](=O)[O-],96.4
C-N,[NH]C(=O)NCCc1ccccc1 + [CH2][N+](=O)[O-],94.3
N-H,O=C([N]CCc1ccccc1)NC[N+](=O)[O-] + hydrogen atom ([H]),105.7
C-H,O=C(N[CH]Cc1ccccc1)NC[N+](=O)[O-] + hydrogen atom ([H]),96.1
C-H,O=C(NC[CH]c1ccccc1)NC[N+](=O)[O-] + hydrogen atom ([H]),91.3
C-H,O=C(NCCc1[c]cccc1)NC[N+](=O)[O-] + hydrogen atom ([H]),112.3
C-H,O=C(NCCc1c[c]ccc1)NC[N+](=O)[O-] + hydrogen atom ([H]),112.5
C-H,O=C(NCCc1cc[c]cc1)NC[N+](=O)[O-] + hydrogen atom ([H]),112.9
N-H,O=C([N]C[N+](=O)[O-])NCCc1ccccc1 + hydrogen atom ([H]),107.6
C-H,O=C(N[CH][N+](=O)[O-])NCCc1ccccc1 + hydrogen atom ([H]),88.8
C-N,[CH2]NC(=O)NCCc1ccccc1 + O=[N+][O-],58.0

Sc1cccc2cc(C3CC3)[nH]c12

bond,radicals formed,enthalpy of homolysis (kcal/mol)
C-S,sulfanyl radical ([SH]) + [c]1cccc2cc(C3CC3)[nH]c12,90.3
C-C,Sc1cccc2c[c][nH]c12 + [CH]1CC1,120.5
S-H,[S]c1cccc2cc(C3CC3)[nH]c12 + hydrogen atom ([H]),76.1
C-H,Sc1[c]ccc2cc(C3CC3)[nH]c12 + hydrogen atom ([H]),113.9
C-H,Sc1c[c]cc2cc(C3CC3)[nH]c12 + hydrogen atom ([H]),113.0
C-H,Sc1cc[c]c2cc(C3CC3)[nH]c12 + hydrogen atom ([H]),113.1
C-H,Sc1cccc2[c]c(C3CC3)[nH]c12 + hydrogen atom ([H]),119.7
C-H,Sc1cccc2cc([C]3CC3)[nH]c12 + hydrogen atom ([H]),95.5
C-H,Sc1cccc2cc(C3[CH]C3)[nH]c12 + hydrogen atom ([H]),108.8
N-H,Sc1cccc2c1[N]C(C1CC1)=C2 + hydrogen atom ([H]),90.3